## Geometry, calculated (gas phase, Å, at the energy minimum)

36
C12H17N7
H -0.8296 -0.2174 -3.6601
H 0.9791 -0.5568 3.6140
C -2.0322 1.0307 -1.5127
H 2.6732 1.5853 0.9633
H -0.8097 -1.9260 1.8153
C -0.1846 -0.0745 -2.7932
H -2.6861 0.9435 -2.3804
H -2.6578 0.9972 -0.6193
C 1.0540 0.8868 -0.2713
N 0.3691 2.3582 2.4585
N -0.3291 2.3421 3.6047
H -1.5528 2.0049 -1.5590
C 0.6837 2.2756 -0.5495
H 2.2888 -0.1122 1.1846
C 0.6785 0.4424 3.3532
H 0.3370 3.1750 1.8692
N -0.1411 1.1784 4.1537
N 1.3750 -1.9490 -0.5603
C 1.0190 1.1871 2.2513
N 0.3680 -1.3688 0.1343
C 1.8509 0.8752 1.0553
C 1.5279 -3.0997 0.0753
H -0.8077 0.2218 0.5957
H 0.3054 0.8929 -2.9121
H 0.5733 -0.8568 -2.7972
N 0.4478 3.4027 -0.6626
H -1.1909 -2.3063 -1.6144
C -1.0319 -0.1287 -1.5226
H -2.4083 -1.5357 -0.5869
N 0.6912 -3.2941 1.1256
H 2.2699 -3.8162 -0.2302
C -1.8325 -1.4325 -1.5086
H -2.5366 -1.4264 -2.3399
H 1.7208 0.5510 -1.0655
C -0.0218 -2.1836 1.1279
C -0.1597 -0.0657 -0.2360

Structure: CC(C)(C)[C@H]([C@@H](C#N)Cc1cnn[nH]1)n1cncn1